## Geometry, computed (gas phase, Å, at the energy minimum)

### CN(C)/C=C\[C@H]1C[C@@H]1Br, C7H12BrN

21
CN(C)/C=C\[C@H]1C[C@@H]1Br C7H12BrN
C -2.5331 1.4751 0.6248
N -1.4284 0.6429 0.1869
C -0.8601 1.0850 -1.0717
C -0.5879 0.2082 1.1931
C 0.6671 -0.2805 1.1475
C 1.5383 -0.5148 -0.0339
C 2.5351 -1.6475 0.0228
C 1.3315 -1.7593 -0.8502
Br 1.5515 -1.6833 -2.7491
H -2.2243 2.5112 0.8124
H -3.3059 1.4814 -0.1416
H -2.9608 1.0692 1.5381
H -0.2437 0.3117 -1.5163
H -1.6737 1.3031 -1.7603
H -0.2583 1.9941 -0.9476
H -1.0578 0.2383 2.1685
H 1.0691 -0.5902 2.1034
H 1.8703 0.3438 -0.6024
H 2.5523 -2.2586 0.9142
H 3.4878 -1.5030 -0.4628
H 0.5309 -2.4269 -0.5758

Rotational constants (GHz): 2.029, 0.548, 0.450

### CN(C)/C=C\[C@H]1C[C@H]1Oc1ccccc1, C13H17NO

32
CN(C)/C=C\[C@H]1C[C@H]1Oc1ccccc1 C13H17NO
C 1.3624 1.0642 2.2062
N 0.1642 0.3026 2.4664
C -0.1698 0.2306 3.8755
C -0.0851 -0.8590 1.7501
C 0.5071 -1.4095 0.6733
C 1.6872 -0.9933 -0.1154
C 2.2867 -1.9912 -1.0872
C 1.5397 -0.8212 -1.6136
O 0.3091 -1.1207 -2.2008
C -0.6522 -0.1512 -2.1398
C -1.8716 -0.4726 -2.7345
C -2.9084 0.4464 -2.7213
C -2.7414 1.6923 -2.1190
C -1.5234 2.0038 -1.5327
C -0.4717 1.0896 -1.5384
H 1.4109 1.3388 1.1559
H 1.3248 1.9800 2.7933
H 2.2777 0.5212 2.4765
H 0.5859 -0.3118 4.4582
H -0.2576 1.2383 4.2785
H -1.1255 -0.2737 3.9990
H -0.9588 -1.3771 2.1259
H -0.0056 -2.2819 0.2888
H 2.3958 -0.3245 0.3453
H 1.7821 -2.9432 -1.1648
H 3.3583 -2.0169 -1.2118
H 2.0808 -0.0183 -2.1006
H -1.9834 -1.4432 -3.1962
H -3.8517 0.1896 -3.1823
H -3.5516 2.4066 -2.1083
H -1.3810 2.9653 -1.0591
H 0.4660 1.3398 -1.0671

Rotational constants (GHz): 0.786, 0.433, 0.325